Enthalpies of isomers, calculated (gas phase, 298.15 K):

C6H6N2O3 (±0.9 kJ/mol)

| isomer | enthalpy above the lowest of these (kJ/mol) |
| --- | --- |
| COC(=O)[C@H]1C(=O)N[C@@H]1C#N | 0 |
| COC(=O)[C@H]1C(=O)N[C@H]1C#N | 10 |

C9H14O (±0.8 kJ/mol)

| isomer | enthalpy above the lowest of these (kJ/mol) |
| --- | --- |
| C=CC/C=C/COCC=C | 0 |
| C=CC/C=C\COCC=C | 4 |

C8H11F3O2 (±2 kJ/mol)

| isomer | enthalpy above the lowest of these (kJ/mol) |
| --- | --- |
| CC(C)[C@H]1C[C@H](C(F)(F)F)OC1=O | 0 |
| O=C[C@H]1C[C@@H](O)CC[C@@H]1C(F)(F)F | 42 |
| O=C1CC[C@H](CO)C[C@@H]1C(F)(F)F | 46 |
| CC(C)C(=O)CCC(=O)C(F)(F)F | 68 |
| CO[C@H]1CCC(=O)[C@H](C(F)(F)F)C1 | 77 |
| O=C(COC(F)(F)F)CC1CCC1 | 147 |

C13H22N4O2S2 (±4 kJ/mol)

| isomer | enthalpy above the lowest of these (kJ/mol) |
| --- | --- |
| NS(=O)(=O)[C@H]1[C@H]2CCC[C@@H]2CCC[C@@H]1SCn1cncn1 | 0 |
| CC(C)(c1ncsn1)[C@H](/C=C\[C@@H]1CCCCN1)S(N)(=O)=O | 8 |
| O=S(=O)(Nc1c[nH]nn1)[C@H]1CCC[C@H]2CCCCS[C@H]2C1 | 66 |
| CN(C)[C@]1(NO)C[C@H](N(O)Cc2cccnc2)SCCS1 | 352 |

C4H2FNOS (±1.5 kJ/mol)

| isomer | enthalpy above the lowest of these (kJ/mol) |
| --- | --- |
| O=Cc1nc(F)cs1 | 0 |
| O=Cc1csc(F)n1 | 5 |

C8H18BN5O3 (±1.1 kJ/mol)

| isomer | enthalpy above the lowest of these (kJ/mol) |
| --- | --- |
| CC[C@](CO)(c1cn[nH]n1)[C@@](C)(NN)B(O)O | 0 |
| CC[C@](CO)(c1cn[nH]n1)[C@](C)(NN)B(O)O | 8 |

C10H13NOSi (±1 kJ/mol)

| isomer | enthalpy above the lowest of these (kJ/mol) |
| --- | --- |
| Cc1ccc(CC(=O)/N=C\[SiH3])cc1 | 0 |
| Cc1ccc(CC(=O)/N=C/[SiH3])cc1 | 2 |

C6H10N2O3 (±2 kJ/mol)

| isomer | enthalpy above the lowest of these (kJ/mol) |
| --- | --- |
| CC(=O)N[C@H](C=O)CC(N)=O | 0 |
| NC[C@H]1C(=O)OC[C@@H]1C(N)=O | 4 |
| NC(=O)[C@H]1C(=O)N[C@@H]1CCO | 46 |
| N#C[C@](N)(CCCO)C(=O)O | 92 |
| CON1C[C@H](C(N)=O)CC1=O | 188 |
| COc1n[nH]c(OC)c1OC | 317 |